## Calculated conformers (isolated molecules, atoms numbered as in the SMILES, hydrogens last, from a machine-learned potential, ±0.1 kcal/mol)

### CN[C@@]1(C#N)CCCC[C@H]2CCO[C@]2(CN)C1

{"conformer": "1", "shape": "C1-N2-C3-C4 -55°; O13-C14-C15-N16 -54°; C14-C15-N16-H37 47°", "relative_energy_kcal_per_mol": 0.00}
{"conformer": "2", "shape": "C1-N2-C3-C4 -55°; O13-C14-C15-N16 54°; C14-C15-N16-H37 -63°", "relative_energy_kcal_per_mol": 0.56}
{"conformer": "3", "shape": "C1-N2-C3-C4 51°; O13-C14-C15-N16 -52°; C14-C15-N16-H37 61°", "relative_energy_kcal_per_mol": 1.32}
{"conformer": "4", "shape": "C1-N2-C3-C4 -77°; O13-C14-C15-N16 -56°; C14-C15-N16-H37 50°; hydrogen bond N2-H···N16 2.09 Å", "relative_energy_kcal_per_mol": 1.70}
{"conformer": "5", "shape": "C1-N2-C3-C4 -55°; O13-C14-C15-N16 -170°; C14-C15-N16-H37 67°", "relative_energy_kcal_per_mol": 2.70}

### CC(C)(C)[C@@H]1CCC(=O)N1

{"conformer": "1", "shape": "C1-C2-C5-C6 -69°", "relative_energy_kcal_per_mol": 0.00}
{"conformer": "2", "shape": "C1-C2-C5-C6 -60°", "relative_energy_kcal_per_mol": 0.17}

### CS[C@@H]1CCN(N(C)C)C(=O)C1

{"conformer": "1", "shape": "C1-S2-C3-C4 -176°; C5-N6-N7-C8 -123°", "relative_energy_kcal_per_mol": 0.00}
{"conformer": "2", "shape": "C1-S2-C3-C4 -71°; C5-N6-N7-C8 -124°", "relative_energy_kcal_per_mol": 0.09}
{"conformer": "3", "shape": "C1-S2-C3-C4 60°; C5-N6-N7-C8 108°", "relative_energy_kcal_per_mol": 0.68}
{"conformer": "4", "shape": "C1-S2-C3-C4 -168°; C5-N6-N7-C8 128°", "relative_energy_kcal_per_mol": 2.77}
{"conformer": "5", "shape": "C1-S2-C3-C4 -71°; C5-N6-N7-C8 111°", "relative_energy_kcal_per_mol": 3.04}